Calculated isomers of C15H18O2 (isolated molecules, 298.15 K, ±0.7 kcal/mol)

isomer	enthalpy above the lowest of these (kcal/mol)
CC(C)O[C@@H](CO)c1ccc2ccccc2c1	0.0
Cc1ccc(/C(O)=C/C(=O)CC2CCC2)cc1	14.3
C=C[C@@H](C[C@H](C=C)c1ccccc1)OC(C)=O	19.4
Cc1ccccc1CC(=O)[C@@]12CC[C@@H]1CCO2	20.2
C=C(C)[C@@H]1CC[C@H](c2ccc(OC)cc2)C1=O	21.1
COc1ccc(CC(=O)/C=C/C2CCC2)cc1	41.8
COc1ccc(/C=C/[C@@H](C=O)C2CCC2)cc1	46.3
C=CO[C@@H](/C=C/C(=C)C)c1ccc(OC)cc1	54.4